Computed geometry and vibrations of O=C(N[C@H]1C[C@@H](OC(F)(F)F)[C@@H](S)CO1)c1nc(O)no1, C9H10F3N3O5S (isolated molecules, Å, at the energy minimum)

31
O=C(N[C@H]1C[C@@H](OC(F)(F)F)[C@@H](S)CO1)c1nc(O)no1
C -0.3170 0.3723 0.2267
C -0.8838 0.4458 -2.1821
H 1.0230 0.9704 -1.3470
H 0.6542 -0.7624 -1.3246
O 4.0572 -1.9087 4.4853
O -1.3961 -0.5297 0.4361
C 0.2357 0.2359 -1.1837
H -2.7994 0.7869 -0.3085
O -0.0875 1.5851 2.7561
O 1.7770 0.6283 4.5717
N 0.6837 0.0915 1.2021
H 1.2760 -0.7174 1.0936
N 2.7753 -0.1136 5.2170
F -2.0755 1.1386 -4.5609
C -2.0640 -0.4791 -1.8938
C 3.1239 -0.9832 4.3053
O -0.3428 0.2280 -3.4956
S -1.7182 -2.2311 -2.2220
F -0.3482 2.3481 -4.1735
C 1.6610 0.1050 3.3603
N 2.4566 -0.8915 3.1189
H -1.2392 1.4778 -2.1144
H -0.6706 1.3913 0.4121
C -0.7409 1.0937 -4.4332
H -1.2194 -2.4921 -1.0079
C 0.6456 0.6825 2.4248
H -2.8949 -0.2181 -2.5481
H -3.2841 -0.9171 -0.1614
H 4.4082 -1.8134 5.3771
C -2.4727 -0.2520 -0.4420
F -0.2230 0.7283 -5.5882

Frequencies (harmonic, cm-1): 19, 23, 31, 39, 59, 70, 93, 101, 157, 166, 180, 193, 228, 266, 280, 312, 324, 350, 374, 392, 413, 437, 452, 496, 515, 526, 551, 564, 583, 606, 630, 634, 672, 693, 734, 744, 751, 809, 838, 864, 897, 915, 954, 961, 964, 1030, 1036, 1065, 1074, 1100, 1109, 1126, 1166, 1179, 1190, 1210, 1226, 1243, 1260, 1277, 1289, 1306, 1329, 1337, 1360, 1375, 1384, 1410, 1416, 1441, 1482, 1490, 1501, 1568, 1591, 1634, 1786, 2701, 2994, 3038, 3045, 3060, 3097, 3120, 3136, 3598, 3810
Zero-point energy: 135.0 kcal/mol
Entropy at 298.15 K (vibrations below 60 cm^-1 counted as 60): 599.6 J/(mol K)
Rotational constants (GHz): 0.598, 0.104, 0.101